## Enthalpies of homolysis of C#CCCCCBr (calculated, gas phase, 298.15 K, machine-learned potential, ±0.4 kcal/mol)

bond: radicals formed; enthalpy of homolysis (kcal/mol)
C-Br: C#CCCC[CH2] + bromine atom, [Br]; 71.8
C-C: C#C[CH2] + [CH2]CCBr; 79.3
C-C: C#CC[CH2] + [CH2]CBr; 88.7
C-H: C#C[CH]CCCBr + hydrogen atom, [H]; 89.0
C-C: C#CCC[CH2] + [CH2]Br; 90.4
C-H: C#CCC[CH]CBr + hydrogen atom, [H]; 96.8
C-H: C#CCCC[CH]Br + hydrogen atom, [H]; 98.6
C-H: C#CC[CH]CCBr + hydrogen atom, [H]; 100.2
C-C: [C]#C + [CH2]CCCBr; 125.5
C-H: [C]#CCCCCBr + hydrogen atom, [H]; 133.1